Distorted molecules: calculated positions (Å), relaxed positions (Å), forces (meV/Å, ±9) and work on the way back, half of force times distance (meV); atoms in the order of the SMILES, hydrogens last

CP(C)c1ccc(C2CC2)[nH]1

atom	x (Å)	y (Å)	z (Å)	x0 (Å)	y0 (Å)	z0 (Å)	Fx (meV/Å)	Fy (meV/Å)	Fz (meV/Å)	work (meV)
C1	-1.613	-2.350	2.448	-1.604	-2.205	2.449	2818	500	2466	50
P2	0.050	-2.143	1.528	-0.076	-2.219	1.427	-4934	-2680	-5207	676
C3	1.147	-1.882	2.723	1.156	-1.901	2.752	3913	-5350	1156	85
C4	-0.247	-0.563	0.720	-0.165	-0.586	0.666	1103	-1182	-3117	143
C5	-0.221	0.705	1.135	-0.246	0.701	1.164	-550	2918	887	14
C6	-0.262	1.677	-0.042	-0.284	1.593	0.064	211	-5993	3359	427
C7	-0.301	0.849	-1.097	-0.223	0.839	-1.090	1577	-2649	-1267	70
C8	-0.182	1.156	-2.482	-0.237	1.227	-2.511	-2403	2659	-3778	215
C9	0.477	2.623	-2.861	0.386	2.531	-2.917	-1761	-3013	-900	244
C10	1.075	1.344	-3.333	1.055	1.241	-3.295	-3332	608	1222	25
N11	-0.203	-0.536	-0.788	-0.152	-0.471	-0.707	-2075	9125	9108	613
H12	-1.483	-3.266	3.179	-1.615	-3.088	3.089	-766	1783	-1575	280
H13	-1.606	-1.388	3.032	-1.665	-1.311	3.069	-272	-996	136	-28
H14	-2.493	-2.267	1.860	-2.474	-2.244	1.797	-518	-702	-731	10
H15	0.913	-1.089	3.164	0.892	-1.029	3.349	-1912	6546	4636	645
H16	1.159	-2.765	3.434	1.213	-2.775	3.401	314	1094	-868	17
H17	2.095	-1.648	2.299	2.136	-1.741	2.305	971	-496	-322	42
H18	-0.263	0.993	2.239	-0.277	0.967	2.207	127	-306	-1766	31
H19	-0.487	2.629	0.141	-0.355	2.667	0.099	-463	3670	-171	43
H20	-1.210	0.886	-3.109	-1.118	0.935	-3.069	2869	843	1407	181
H21	-0.103	3.144	-3.584	-0.101	3.098	-3.694	-134	685	-128	-9
H22	0.950	3.105	-2.060	0.846	3.117	-2.137	395	660	775	-46
H23	0.902	0.962	-4.272	1.021	0.933	-4.329	27	-243	-2158	67
H24	1.906	1.048	-2.877	1.953	0.972	-2.759	3519	-1155	1597	221
H25	-0.060	-1.275	-1.257	-0.067	-1.252	-1.333	1274	-6326	-4764	104

Sum of the work: 4120 meV. Energy above the relaxed shape: 4122 meV

CC(=O)Nc1ncccc1[C@@H]1CO1

atom	x (Å)	y (Å)	z (Å)	x0 (Å)	y0 (Å)	z0 (Å)	Fx (meV/Å)	Fy (meV/Å)	Fz (meV/Å)	work (meV)
C1	-1.046	-0.292	-3.259	-1.122	-0.364	-3.347	-4373	-3669	-4856	512
C2	-0.767	-0.497	-1.924	-0.715	-0.480	-1.900	2264	361	4168	112
O3	-0.522	-1.626	-1.474	-0.511	-1.548	-1.363	-533	1947	211	85
N4	-0.603	0.759	-1.266	-0.593	0.727	-1.243	1886	-4148	3553	117
C5	-0.382	0.881	0.217	-0.477	0.857	0.157	-6224	3344	-4440	389
N6	-1.407	1.796	0.711	-1.349	1.711	0.687	2433	-1962	-1930	177
C7	-1.367	1.950	1.993	-1.303	1.911	2.006	793	43	639	29
C8	-0.456	1.228	2.759	-0.405	1.260	2.838	2254	1031	5207	280
C9	0.560	0.402	2.260	0.521	0.401	2.263	-2285	802	-193	44
C10	0.522	0.186	0.854	0.512	0.193	0.889	1105	152	2053	31
C11	1.479	-0.619	0.166	1.564	-0.634	0.248	2055	1494	-1218	26
C12	1.800	-1.826	0.707	1.815	-2.007	0.666	1677	-7380	616	668
O13	2.729	-0.803	1.065	2.689	-0.948	1.077	-1598	-378	-720	55
H14	-2.148	-0.720	-3.468	-2.151	-0.708	-3.443	1924	1069	649	12
H15	-0.547	-1.033	-3.877	-0.493	-1.025	-3.938	565	88	78	13
H16	-1.027	0.612	-3.746	-1.047	0.650	-3.729	317	2318	-425	37
H17	-1.006	1.520	-1.683	-1.057	1.513	-1.669	-1163	2027	-951	16
H18	-1.938	2.738	2.455	-2.017	2.619	2.402	-495	-105	-12	26
H19	-0.344	1.631	4.027	-0.412	1.445	3.902	-499	-1616	-3990	417
H20	1.260	-0.070	2.908	1.285	-0.084	2.855	456	-148	145	3
H21	1.774	-0.574	-0.881	1.823	-0.359	-0.768	-531	981	288	109
H22	2.282	-2.698	0.006	2.239	-2.708	-0.040	-1113	2299	1450	-21
H23	1.125	-2.401	1.429	1.199	-2.423	1.454	1085	1448	-323	20

Sum of the work: 3155 meV. Energy above the relaxed shape: 3358 meV

C/C(=C/c1ccco1)Oc1ccccc1

atom	x (Å)	y (Å)	z (Å)	x0 (Å)	y0 (Å)	z0 (Å)	Fx (meV/Å)	Fy (meV/Å)	Fz (meV/Å)	work (meV)
C1	0.211	1.303	2.677	0.248	1.367	2.545	3143	6559	-13237	1142
C2	-0.546	0.655	1.527	-0.503	0.729	1.426	-2072	-789	-445	-51
C3	-1.636	-0.240	1.555	-1.500	-0.154	1.560	5363	3845	3830	540
C4	-2.295	-0.784	0.474	-2.232	-0.772	0.481	1531	1089	-3281	43
C5	-2.176	-0.650	-0.931	-2.196	-0.713	-0.883	-3234	-3828	1662	193
C6	-3.263	-1.766	-1.472	-3.211	-1.603	-1.352	3831	4784	10406	1114
C7	-3.867	-2.089	-0.294	-3.789	-2.134	-0.247	-922	-3177	1298	66
O8	-3.159	-1.635	0.944	-3.209	-1.644	0.878	-4218	-2475	-3980	248
O9	-0.250	1.249	0.315	-0.174	1.186	0.163	1823	-542	-2044	242
C10	0.943	0.847	-0.405	1.038	0.803	-0.357	2162	-1807	4039	239
C11	1.851	-0.251	0.192	1.728	-0.320	0.088	3300	5060	-8833	82
C12	3.075	-0.715	-0.590	2.931	-0.661	-0.523	-10494	14970	-290	1150
C13	3.514	0.201	-1.509	3.437	0.100	-1.569	2775	-4821	-124	140
C14	2.767	1.124	-2.026	2.729	1.215	-2.009	-3709	7492	-1685	397
C15	1.501	1.598	-1.387	1.532	1.573	-1.406	1450	-1241	-1773	55
H16	0.016	0.917	3.448	-0.088	0.978	3.502	-3004	-4745	11282	316
H17	0.011	2.526	2.508	0.095	2.446	2.524	712	-3365	1008	173
H18	1.291	1.048	2.407	1.318	1.185	2.447	-1079	880	577	57
H19	-1.774	-0.495	2.643	-1.798	-0.439	2.559	-724	-356	-1568	65
H20	-1.497	-0.101	-1.517	-1.531	-0.107	-1.469	554	549	-314	-19
H21	-3.459	-1.860	-2.389	-3.474	-1.814	-2.372	-1839	-1166	-6836	-71
H22	-4.692	-2.924	-0.086	-4.585	-2.839	-0.097	2042	2246	-308	206
H23	1.322	-0.786	0.747	1.320	-0.923	0.886	-3611	-5095	5303	721
H24	3.337	-1.474	-0.275	3.467	-1.534	-0.180	5816	-13018	4737	994
H25	4.354	-0.225	-1.998	4.369	-0.174	-2.041	1158	685	-859	45
H26	3.130	1.919	-2.843	3.111	1.814	-2.824	-590	-2316	1717	144
H27	0.962	2.406	-1.821	0.970	2.437	-1.729	-163	581	-286	-5

Sum of the work: 8224 meV. Energy above the relaxed shape: 8177 meV

Nc1ccc(C[C@@H](CC(=O)O)C(=O)O)cc1

atom	x (Å)	y (Å)	z (Å)	x0 (Å)	y0 (Å)	z0 (Å)	Fx (meV/Å)	Fy (meV/Å)	Fz (meV/Å)	work (meV)
N1	3.969	0.752	2.413	4.071	0.755	2.263	1633	-2607	1963	-68
C2	2.846	0.603	1.836	2.733	0.740	1.865	-3604	676	-1708	225
C3	2.090	-0.351	2.344	1.855	-0.232	2.346	-14584	11696	-15479	2394
C4	0.354	-0.349	1.983	0.541	-0.276	1.899	9485	4779	-2499	1166
C5	0.055	0.525	0.943	0.060	0.639	0.965	2231	1516	2227	116
C6	-1.232	0.654	0.387	-1.352	0.575	0.454	-6233	-763	5990	605
C7	-1.372	0.097	-0.845	-1.428	0.040	-0.989	144	-3373	-10641	858
C8	-0.905	-1.418	-1.056	-0.950	-1.395	-1.081	2024	1951	-1219	-8
C9	-0.793	-1.986	-2.524	-0.900	-1.880	-2.501	-3601	15983	-3697	997
O10	-0.967	-1.237	-3.644	-1.070	-1.201	-3.480	581	-940	5224	382
O11	-0.630	-3.091	-2.772	-0.620	-3.196	-2.568	2584	-14743	292	817
C12	-2.662	0.118	-1.627	-2.855	0.145	-1.468	-8393	1566	4394	1180
O13	-3.659	-0.647	-1.433	-3.653	-0.756	-1.489	3966	415	-1617	35
O14	-3.174	1.476	-1.854	-3.168	1.404	-1.831	1890	-1320	-896	43
C15	0.899	1.551	0.509	0.945	1.608	0.491	6206	610	-658	166
C16	2.416	1.532	0.860	2.259	1.662	0.928	-5975	-271	-759	426
H17	4.428	1.441	2.117	4.518	1.653	2.179	4978	6713	-2718	851
H18	4.410	0.305	3.127	4.239	0.348	3.168	401	-1969	2085	-34
H19	2.307	-0.886	2.914	2.204	-0.955	3.072	6009	-14260	15443	1403
H20	-0.207	-1.106	2.192	-0.124	-1.036	2.290	-3292	-4369	1745	-204
H21	-1.901	-0.018	1.071	-1.953	-0.068	1.102	627	873	-708	-49
H22	-1.824	1.577	0.471	-1.802	1.569	0.477	974	316	-96	9
H23	-0.912	0.712	-1.629	-0.820	0.677	-1.632	1601	-67	265	74
H24	-1.527	-1.972	-0.436	-1.604	-2.059	-0.516	-1077	-1525	813	75
H25	0.101	-1.394	-0.629	0.050	-1.489	-0.658	77	-625	-97	29
H26	-0.548	-3.416	-3.690	-0.602	-3.421	-3.506	-298	1274	409	42
H27	-4.098	1.393	-2.173	-4.096	1.386	-2.096	890	-408	398	18
H28	0.610	2.312	-0.305	0.599	2.339	-0.231	229	-1388	1524	36
H29	3.005	2.321	0.448	2.926	2.424	0.545	530	258	21	-7

Sum of the work: 11579 meV. Energy above the relaxed shape: 11494 meV